**Calculated enthalpies of homolysis (isolated molecules, 298.15 K, ±0.03 eV)**

**CC(=O)OC(C)c1ccc(C(F)(F)F)cc1**

bond: radicals formed, enthalpy of homolysis (eV)
C-O: CC([O])=O + C[CH]c1ccc(C(F)(F)F)cc1, 3.348
C-C: CC(=O)O[CH]c1ccc(C(F)(F)F)cc1 + [CH3], 3.366
C-H: C[C](OC(C)=O)c1ccc(C(F)(F)F)cc1 + [H], 4.001
C-C: [CH3] + CC(O[C]=O)c1ccc(C(F)(F)F)cc1, 4.091
C-H: [CH2]C(=O)OC(C)c1ccc(C(F)(F)F)cc1 + [H], 4.273
C-O: C[C]=O + CC([O])c1ccc(C(F)(F)F)cc1, 4.366
C-C: C[CH]OC(C)=O + FC(F)(F)c1cc[c]cc1, 4.403
C-H: [CH2]C(OC(C)=O)c1ccc(C(F)(F)F)cc1 + [H], 4.472
C-C: CC(=O)OC(C)c1cc[c]cc1 + F[C](F)F, 4.804
C-H: CC(=O)OC(C)c1[c]cc(C(F)(F)F)cc1 + [H], 4.907
C-H: CC(=O)OC(C)c1c[c]c(C(F)(F)F)cc1 + [H], 4.954
C-F: CC(=O)OC(C)c1ccc([C](F)F)cc1 + [F], 5.169

**CC(C)(C)c1cnccc1C(=O)O**

C-C: [CH3] + C[C](C)c1cnccc1C(=O)O, 3.204
C-C: C[C](C)C + O=C(O)c1[c]cncc1, 4.065
C-C: CC(C)(C)c1[c]ccnc1 + O=[C]O, 4.199
C-H: [CH2]C(C)(C)c1cnccc1C(=O)O + [H], 4.350
C-H: CC(C)(C)c1[c]nccc1C(=O)O + [H], 4.555
C-O: CC(C)(C)c1cnccc1[C]=O + [OH], 4.564
C-H: CC(C)(C)c1cn[c]cc1C(=O)O + [H], 4.677
O-H: CC(C)(C)c1cnccc1C([O])=O + [H], 4.699
C-H: CC(C)(C)c1cnc[c]c1C(=O)O + [H], 4.915